# Reaction enthalpies from bond strengths, calculated (gas phase, 298.15 K, bond dissociation enthalpies in kJ/mol, ±2 kJ/mol)

CCC1CC(O)C(=O)O1 + OO → CC(O)C1CC(O)C(=O)O1 + O
Broken: C-H in CCC1CC(O)C(=O)O1 417.6, O-O in OO 209.5
Formed: C-O in CC(O)C1CC(O)C(=O)O1 400.3, H-O in O 496.4
ΔH = 627.1 - 896.7 = -269.6 kJ/mol